## Reaction enthalpies from bond strengths, calculated (isolated molecules, 298.15 K, bond dissociation enthalpies in kcal/mol, from a machine-learned potential, ±0.6 kcal/mol)

C=C(C)C=CC(=O)CN(C)C + OO -> CN(C)CO + C=C(C)C=CC(=O)O: ΔH -74.2 kcal/mol
  broken: C-C in C=C(C)C=CC(=O)CN(C)C 74.6, O-O in OO 50.1
  formed: C-O in CN(C)CO 90.2, C-O in C=C(C)C=CC(=O)O 108.7